## Bond strengths, computed (gas phase, 298.15 K, ±1.9 kJ/mol)

### C=C(C)C(=C)C=CCO

{"bond": "C-H", "radicals_formed": "[CH]=C(C=CCO)C(=C)C + hydrogen atom ([H])", "bond_dissociation_enthalpy_kj_per_mol": 469.6}
{"bond": "C-H", "radicals_formed": "[CH]=C(C)C(=C)C=CCO + hydrogen atom ([H])", "bond_dissociation_enthalpy_kj_per_mol": 468.9}
{"bond": "C-H", "radicals_formed": "C=C(C)C(=C)C=[C]CO + hydrogen atom ([H])", "bond_dissociation_enthalpy_kj_per_mol": 459.8}
{"bond": "O-H", "radicals_formed": "C=C(C)C(=C)C=CC[O] + hydrogen atom ([H])", "bond_dissociation_enthalpy_kj_per_mol": 439.8}
{"bond": "C-C", "radicals_formed": "C=[C]C(=C)C + [CH]=CCO", "bond_dissociation_enthalpy_kj_per_mol": 437.7}
{"bond": "C-H", "radicals_formed": "C=C(C)C(=C)[C]=CCO + hydrogen atom ([H])", "bond_dissociation_enthalpy_kj_per_mol": 425.4}
{"bond": "C-C", "radicals_formed": "C=[C]C + C=[C]C=CCO", "bond_dissociation_enthalpy_kj_per_mol": 418.8}
{"bond": "C-C", "radicals_formed": "[CH]=CC(=C)C(=C)C + [CH2]O", "bond_dissociation_enthalpy_kj_per_mol": 411.8}
{"bond": "C-C", "radicals_formed": "C=[C]C(=C)C=CCO + methyl radical ([CH3])", "bond_dissociation_enthalpy_kj_per_mol": 381.7}
{"bond": "C-H", "radicals_formed": "[CH2]C(=C)C(=C)C=CCO + hydrogen atom ([H])", "bond_dissociation_enthalpy_kj_per_mol": 369.3}
{"bond": "C-H", "radicals_formed": "C=C(C)C(=C)C=C[CH]O + hydrogen atom ([H])", "bond_dissociation_enthalpy_kj_per_mol": 322.0}
{"bond": "C-O", "radicals_formed": "[CH2]C=CC(=C)C(=C)C + hydroxyl radical ([OH])", "bond_dissociation_enthalpy_kj_per_mol": 311.9}

### Cc1cc(CN)[nH]n1

{"bond": "C-H", "radicals_formed": "Cc1[c]c(CN)[nH]n1 + hydrogen atom ([H])", "bond_dissociation_enthalpy_kj_per_mol": 502.2}
{"bond": "C-C", "radicals_formed": "methyl radical ([CH3]) + NCc1c[c]n[nH]1", "bond_dissociation_enthalpy_kj_per_mol": 456.0}
{"bond": "C-C", "radicals_formed": "Cc1c[c][nH]n1 + [CH2]N", "bond_dissociation_enthalpy_kj_per_mol": 434.3}
{"bond": "N-H", "radicals_formed": "CC1=N[N]C(CN)=C1 + hydrogen atom ([H])", "bond_dissociation_enthalpy_kj_per_mol": 433.9}
{"bond": "N-H", "radicals_formed": "Cc1cc(C[NH])[nH]n1 + hydrogen atom ([H])", "bond_dissociation_enthalpy_kj_per_mol": 419.4}
{"bond": "C-H", "radicals_formed": "[CH2]c1cc(CN)[nH]n1 + hydrogen atom ([H])", "bond_dissociation_enthalpy_kj_per_mol": 383.9}
{"bond": "C-H", "radicals_formed": "Cc1cc([CH]N)[nH]n1 + hydrogen atom ([H])", "bond_dissociation_enthalpy_kj_per_mol": 349.7}
{"bond": "C-N", "radicals_formed": "[CH2]c1cc(C)n[nH]1 + amino radical ([NH2])", "bond_dissociation_enthalpy_kj_per_mol": 310.4}

### C=C(C(C)C)C1CC1

{"bond": "C-H", "radicals_formed": "[CH]=C(C(C)C)C1CC1 + hydrogen atom ([H])", "bond_dissociation_enthalpy_kj_per_mol": 466.2}
{"bond": "C-H", "radicals_formed": "C=C(C(C)C)C1[CH]C1 + hydrogen atom ([H])", "bond_dissociation_enthalpy_kj_per_mol": 453.5}
{"bond": "C-C", "radicals_formed": "C=[C]C(C)C + [CH]1CC1", "bond_dissociation_enthalpy_kj_per_mol": 447.6}
{"bond": "C-H", "radicals_formed": "[CH2]C(C)C(=C)C1CC1 + hydrogen atom ([H])", "bond_dissociation_enthalpy_kj_per_mol": 423.8}
{"bond": "C-H", "radicals_formed": "C=C([C]1CC1)C(C)C + hydrogen atom ([H])", "bond_dissociation_enthalpy_kj_per_mol": 398.0}
{"bond": "C-C", "radicals_formed": "C=[C]C1CC1 + isopropyl radical (C[CH]C)", "bond_dissociation_enthalpy_kj_per_mol": 396.8}
{"bond": "C-H", "radicals_formed": "C=C([C](C)C)C1CC1 + hydrogen atom ([H])", "bond_dissociation_enthalpy_kj_per_mol": 354.8}
{"bond": "C-C", "radicals_formed": "C=C([CH]C)C1CC1 + methyl radical ([CH3])", "bond_dissociation_enthalpy_kj_per_mol": 315.0}

### NC(Cl)C(=O)OCO

{"bond": "O-H", "radicals_formed": "NC(Cl)C(=O)OC[O] + hydrogen atom ([H])", "bond_dissociation_enthalpy_kj_per_mol": 450.1}
{"bond": "N-H", "radicals_formed": "[NH]C(Cl)C(=O)OCO + hydrogen atom ([H])", "bond_dissociation_enthalpy_kj_per_mol": 445.8}
{"bond": "C-O", "radicals_formed": "[CH2]OC(=O)C(N)Cl + hydroxyl radical ([OH])", "bond_dissociation_enthalpy_kj_per_mol": 422.1}
{"bond": "C-O", "radicals_formed": "NC(Cl)[C]=O + [O]CO", "bond_dissociation_enthalpy_kj_per_mol": 419.3}
{"bond": "C-H", "radicals_formed": "NC(Cl)C(=O)O[CH]O + hydrogen atom ([H])", "bond_dissociation_enthalpy_kj_per_mol": 416.6}
{"bond": "C-O", "radicals_formed": "NC(Cl)C([O])=O + [CH2]O", "bond_dissociation_enthalpy_kj_per_mol": 401.8}
{"bond": "C-C", "radicals_formed": "N[CH]Cl + O=[C]OCO", "bond_dissociation_enthalpy_kj_per_mol": 366.2}
{"bond": "C-H", "radicals_formed": "N[C](Cl)C(=O)OCO + hydrogen atom ([H])", "bond_dissociation_enthalpy_kj_per_mol": 350.8}
{"bond": "C-N", "radicals_formed": "amino radical ([NH2]) + O=C([CH]Cl)OCO", "bond_dissociation_enthalpy_kj_per_mol": 348.7}
{"bond": "C-Cl", "radicals_formed": "N[CH]C(=O)OCO + chlorine atom ([Cl])", "bond_dissociation_enthalpy_kj_per_mol": 274.7}